# Calculated geometry and vibrations (isolated molecules, Å, at the energy minimum)

## CSCOC(=S)CP(C)C, C6H13OPS2

Harmonic vibrations (cm^-1): 18, 41, 60, 81, 91, 141, 175, 189, 205, 211, 228, 257, 279, 346, 365, 397, 571, 591, 687, 719, 722, 738, 744, 773, 807, 839, 895, 907, 932, 968, 986, 1006, 1035, 1105, 1190, 1238, 1273, 1316, 1318, 1333, 1353, 1375, 1454, 1461, 1466, 1466, 1476, 1478, 1480, 1495, 3025, 3028, 3044, 3051, 3086, 3114, 3116, 3126, 3127, 3128, 3136, 3149, 3158
Zero-point energy: 115.2 kcal/mol
Entropy at 298.15 K (vibrations below 60 cm^-1 counted as 60): 494.1 J/(mol K)
Rotational constants (GHz): 1.109, 0.562, 0.458

23
CSCOC(=S)CP(C)C
H -1.57 -2.70 0.02
C 1.16 -2.75 1.35
C 0.98 0.57 -1.12
H -3.07 2.24 1.14
P 0.21 -1.27 0.80
H 2.31 -0.17 0.36
H 0.50 -3.39 1.93
H -1.43 1.61 1.43
H 0.23 3.56 -0.21
C -0.01 2.72 -0.86
H -0.27 -2.65 -1.19
C 1.54 -0.55 -0.30
H 1.56 -3.31 0.51
H 0.27 2.92 -1.89
C -0.85 -2.06 -0.48
S -1.77 2.40 -0.83
O 0.75 1.63 -0.33
H -1.73 3.37 1.38
C -2.01 2.41 0.96
H 1.95 -1.32 -0.96
S 0.65 0.47 -2.71
H 1.98 -2.43 2.00
H -1.39 -1.29 -1.02

## CC(C)(C)CO/C=C/c1ccncc1, C12H17NO

Harmonic vibrations (cm^-1): 26, 35, 69, 95, 118, 166, 185, 214, 254, 266, 268, 316, 334, 343, 385, 399, 403, 422, 480, 530, 543, 667, 679, 751, 784, 805, 852, 877, 899, 949, 949, 957, 959, 965, 973, 980, 1002, 1006, 1011, 1066, 1089, 1091, 1110, 1195, 1240, 1243, 1260, 1263, 1283, 1308, 1330, 1336, 1359, 1375, 1402, 1404, 1411, 1437, 1447, 1486, 1492, 1496, 1502, 1513, 1519, 1529, 1532, 1596, 1646, 1691, 2998, 3026, 3029, 3034, 3048, 3099, 3103, 3103, 3111, 3123, 3126, 3169, 3170, 3189, 3195, 3199, 3205
Zero-point energy: 168.0 kcal/mol
Entropy at 298.15 K (vibrations below 60 cm^-1 counted as 60): 496.1 J/(mol K)
Rotational constants (GHz): 2.242, 0.231, 0.220

31
CC(C)(C)CO/C=C/c1ccncc1
H 1.95 4.05 -0.94
H -2.76 -4.79 2.40
C -1.67 -3.13 1.58
C -1.80 -4.44 2.03
H -0.65 2.16 -2.87
H -0.76 3.79 0.51
C 0.33 2.48 -2.51
O 0.90 0.33 -0.68
H 1.18 -5.61 1.61
C 0.70 -0.90 -0.17
H 1.07 1.75 -2.82
H -1.73 3.36 -0.90
H 1.61 -3.34 0.81
C 1.70 3.09 -0.50
H 2.46 2.37 -0.78
N -0.81 -5.33 2.04
H 0.57 3.44 -2.98
H 1.71 3.20 0.59
C -0.06 1.32 -0.33
C 0.38 -4.89 1.59
C -0.73 3.66 -0.57
H 1.49 -1.57 -0.49
C -0.44 -2.68 1.10
H -1.10 -0.63 0.88
H -1.04 1.00 -0.68
H -2.52 -2.47 1.60
H -0.09 1.43 0.75
H -0.52 4.63 -1.02
C 0.32 2.64 -0.99
C -0.31 -1.31 0.61
C 0.61 -3.61 1.13

## CC(C)(C)CO/C=C\c1ccncc1, C12H17NO

Harmonic vibrations (cm^-1): 18, 25, 57, 69, 139, 163, 176, 216, 244, 262, 266, 301, 333, 352, 388, 402, 410, 413, 507, 521, 581, 676, 742, 747, 767, 781, 835, 848, 883, 939, 946, 951, 958, 960, 965, 981, 1004, 1007, 1032, 1081, 1086, 1094, 1112, 1143, 1224, 1238, 1246, 1258, 1268, 1302, 1317, 1329, 1366, 1400, 1404, 1405, 1432, 1442, 1466, 1486, 1492, 1494, 1503, 1513, 1519, 1528, 1532, 1592, 1645, 1704, 3001, 3026, 3030, 3034, 3052, 3100, 3104, 3105, 3111, 3121, 3124, 3154, 3167, 3169, 3188, 3191, 3240
Zero-point energy: 167.8 kcal/mol
Entropy at 298.15 K (vibrations below 60 cm^-1 counted as 60): 498.3 J/(mol K)
Rotational constants (GHz): 1.572, 0.310, 0.275

31
CC(C)(C)CO/C=C\c1ccncc1
H 0.83 -0.42 -3.46
C -1.36 -1.18 -1.97
H -2.21 1.18 -0.89
C -0.08 1.11 2.34
C -0.63 1.40 1.16
C 0.64 0.20 -2.59
N 2.54 -2.08 3.50
C 2.12 -1.95 2.24
H 2.43 -1.27 5.38
H 0.92 0.59 4.76
C 2.09 -1.16 4.36
H -1.46 0.15 -4.36
H -1.18 -1.84 -2.81
O -0.43 0.68 0.04
H -1.27 1.79 -3.75
H -2.69 0.84 -3.29
C 1.28 -0.95 1.78
H -0.33 1.79 3.15
H 1.01 1.21 -2.80
C -1.62 0.79 -3.49
H 0.99 -0.92 0.74
C -0.86 0.23 -2.29
C 1.25 -0.12 4.01
H -1.28 2.27 1.05
H 1.20 -0.19 -1.75
H -2.43 -1.17 -1.76
H -0.80 2.17 -1.34
H -0.84 -1.59 -1.10
C -1.13 1.15 -1.11
H 2.49 -2.70 1.54
C 0.81 0.01 2.69

## CC(=O)Nc1ncc(S)cn1, C6H7N3OS

Harmonic vibrations (cm^-1): 47, 53, 120, 134, 136, 198, 265, 292, 333, 356, 416, 508, 525, 565, 566, 656, 716, 758, 813, 830, 927, 967, 994, 1007, 1035, 1044, 1066, 1164, 1205, 1268, 1321, 1359, 1394, 1416, 1447, 1463, 1482, 1533, 1599, 1629, 1768, 2689, 3073, 3150, 3180, 3181, 3182, 3600
Zero-point energy: 82.1 kcal/mol
Entropy at 298.15 K (vibrations below 60 cm^-1 counted as 60): 429.9 J/(mol K)
Rotational constants (GHz): 3.449, 0.435, 0.388

18
CC(=O)Nc1ncc(S)cn1
H 3.06 3.40 0.04
H -0.45 -1.89 1.67
C 0.46 1.59 -0.62
S 1.83 3.78 0.37
C 1.12 2.16 0.45
N -0.57 -1.51 0.75
C -0.02 -0.25 0.60
C 1.13 1.40 1.63
H -2.08 -1.01 -1.57
N -0.11 0.39 -0.57
H -2.03 -2.73 -2.03
H 0.38 2.12 -1.56
C -1.25 -2.35 -0.12
N 0.58 0.20 1.71
H -0.56 -1.72 -2.05
H 1.61 1.78 2.52
O -1.62 -3.42 0.32
C -1.50 -1.93 -1.54

## C[C@@H]1CC[C@@H](N(CC(C)(C)C)c2ncc[nH]2)O1, C13H23N3O

Harmonic vibrations (cm^-1): 32, 34, 54, 61, 100, 120, 134, 202, 231, 234, 237, 249, 258, 292, 300, 322, 347, 368, 371, 385, 390, 431, 475, 500, 566, 598, 642, 664, 672, 707, 723, 756, 763, 840, 859, 874, 898, 912, 924, 929, 938, 952, 955, 961, 984, 989, 1019, 1034, 1052, 1062, 1094, 1100, 1120, 1138, 1142, 1176, 1187, 1194, 1224, 1242, 1252, 1272, 1295, 1306, 1320, 1342, 1354, 1360, 1375, 1390, 1397, 1402, 1403, 1407, 1415, 1431, 1434, 1482, 1484, 1490, 1492, 1494, 1495, 1498, 1506, 1507, 1513, 1514, 1527, 1550, 1598, 2994, 3001, 3016, 3021, 3030, 3044, 3054, 3055, 3090, 3094, 3095, 3100, 3103, 3105, 3107, 3118, 3126, 3129, 3129, 3157, 3259, 3288, 3634
Zero-point energy: 223.1 kcal/mol
Entropy at 298.15 K (vibrations below 60 cm^-1 counted as 60): 550.0 J/(mol K)
Rotational constants (GHz): 0.543, 0.418, 0.271

40
C[C@@H]1CC[C@@H](N(CC(C)(C)C)c2ncc[nH]2)O1
H -0.20 -2.51 -2.53
H 0.74 -3.95 0.13
H 2.15 -1.85 -2.61
C -0.72 0.59 1.18
C 1.45 -3.43 -0.51
H -4.20 2.58 -0.73
H -1.75 -1.14 0.41
N 0.47 0.12 0.46
C 1.55 0.99 0.58
C 2.03 -1.30 -1.67
H 2.81 3.96 0.65
C 2.65 2.90 0.65
H -3.39 3.25 0.70
C 0.99 -2.01 -0.80
N 2.81 0.65 0.73
H -0.73 -1.04 -1.71
H -2.28 1.02 -1.06
H 2.42 -3.43 -0.00
C -2.47 1.49 -0.09
H -2.68 3.46 -0.91
H 1.56 -4.00 -1.43
H 0.51 2.79 0.39
H 4.57 1.86 0.88
H -3.47 0.99 1.74
C 3.51 1.84 0.77
C -0.34 -2.05 -1.55
O -1.22 1.78 0.54
H -1.97 -0.91 2.15
H 0.09 -1.82 1.14
H -3.91 -0.09 0.40
C -3.09 0.47 0.86
C 0.84 -1.30 0.56
H 1.78 -1.37 1.10
N 1.40 2.34 0.53
H -0.44 0.91 2.19
H 1.72 -0.29 -1.91
C -1.89 -0.40 1.19
C -3.23 2.78 -0.27
H -1.08 -2.63 -1.01
H 2.99 -1.24 -1.16

## C[C@@H]1CC[C@H](N(CC(C)(C)C)c2ncc[nH]2)O1, C13H23N3O

Harmonic vibrations (cm^-1): 21, 43, 50, 61, 77, 90, 158, 180, 216, 224, 238, 243, 270, 283, 291, 298, 308, 349, 377, 384, 417, 450, 481, 522, 571, 581, 606, 649, 672, 719, 737, 763, 793, 820, 862, 863, 906, 919, 927, 934, 941, 953, 955, 961, 981, 982, 1022, 1049, 1055, 1067, 1088, 1097, 1123, 1138, 1153, 1163, 1174, 1191, 1220, 1231, 1254, 1276, 1298, 1299, 1318, 1331, 1346, 1359, 1373, 1388, 1392, 1399, 1401, 1402, 1424, 1428, 1434, 1482, 1484, 1488, 1491, 1494, 1495, 1499, 1504, 1507, 1510, 1514, 1527, 1534, 1592, 2989, 3020, 3022, 3026, 3030, 3042, 3051, 3053, 3065, 3081, 3092, 3097, 3101, 3104, 3110, 3113, 3114, 3121, 3125, 3127, 3258, 3285, 3664
Zero-point energy: 222.8 kcal/mol
Entropy at 298.15 K (vibrations below 60 cm^-1 counted as 60): 555.1 J/(mol K)
Rotational constants (GHz): 0.727, 0.359, 0.293

40
C[C@@H]1CC[C@H](N(CC(C)(C)C)c2ncc[nH]2)O1
H -1.69 3.65 0.19
N 0.07 -0.07 -0.31
C -1.22 2.90 0.85
N -0.38 -1.47 1.64
C -0.22 -1.20 -1.21
C 1.68 -0.69 -2.75
C 0.77 -0.25 3.15
H -0.11 -2.65 -3.48
H -2.89 1.44 -0.83
H -0.71 1.26 -1.65
O -0.20 2.22 0.10
H 1.00 -0.38 -3.54
C 2.04 -2.23 -0.82
C -0.57 3.60 2.02
C 0.62 -2.95 -2.73
H -3.20 2.22 1.45
C -0.77 1.10 -0.57
H 1.60 -2.98 -0.16
H -0.15 2.87 2.71
C -2.22 1.82 1.19
H -0.74 -1.99 -0.66
C 0.15 -0.43 1.04
H 2.38 -1.39 -0.20
H 1.31 1.20 1.65
C -2.22 0.99 -0.09
H -0.28 -2.11 3.68
H 2.92 -2.66 -1.30
H 0.22 4.27 1.68
H 2.59 -1.07 -3.22
H 1.25 0.16 4.02
H 1.94 0.19 -2.16
C 1.04 -1.76 -1.87
H 1.48 -3.37 -3.25
H -1.86 1.23 2.04
H -0.89 -0.85 -1.99
N 0.88 0.33 1.91
C 0.01 -1.37 2.96
H -1.31 4.19 2.56
H 0.17 -3.73 -2.12
H -2.51 -0.05 0.06